Isomers, calculated (isolated molecules, 298.15 K, from a machine-learned potential, ±0.017 eV)

C3H6FNO2

isomer: ΔH relative to the lowest isomer listed (eV)
COC(=O)NCF: 0.000
O=C(O)CNCF: 0.092
C[C@@H](F)C[N+](=O)[O-]: 3.040
CCN(F)C(=O)O: 1.837
COC(=O)[C@@H](N)F: 0.309

C14H15N5O2S3

O=[N+]([O-])[C@@H]1NCS[C@@H]2CSCC[C@]21/N=N/c1ccc2ccsc2n1: 0.242
O=[N+]([O-])[C@@H]1NCS[C@@H]2CSCC[C@@]21/N=N/c1ccc2ccsc2n1: 0.000

C6H12N2SSi

C#CNC(=S)N[Si](C)(C)C: 1.584
C[Si](C)(C)c1cc(S)[nH]n1: 1.282
Cc1nnc([Si](C)(C)C)s1: 1.158
C[Si](C)(C)Nc1ccsn1: 0.000

C12H19N

C=C[C@@H](C#CC)C[C@@H](C=C)N(C)C: 2.984
CN(C)C(C)(C)Cc1ccccc1: 0.044
C=C[C@@H](C#N)C[C@H](C=C)C(C)(C)C: 0.856
CN(C)[C@H]1C=C[C@@H](C2CCC2)C=C1: 1.794
C=C[C@@H]1CC[C@@H](C#N)C[C@H]1C(C)C: 0.000